# Computed reaction enthalpies from bond strengths (gas phase, 298.15 K, bond dissociation enthalpies in kJ/mol, from a machine-learned potential, ±2 kJ/mol)

CCc1ccc([N+](=O)[O-])cn1 + CCl (chloromethane) -> C (methane) + CC(Cl)c1ccc([N+](=O)[O-])cn1; broken H-C in CCc1ccc([N+](=O)[O-])cn1 362.4, C-Cl in CCl (chloromethane) 349.7; formed H-C in C (methane) 438.0, C-Cl in CC(Cl)c1ccc([N+](=O)[O-])cn1 295.1; ΔH 712.1 - 733.1 = -21.0 kJ/mol

NCc1ccc(C=O)s1 + Br (hydrogen bromide) -> NCc1ccc(Br)s1 + C=O (formaldehyde); broken C-C in NCc1ccc(C=O)s1 437.8, Br-H in Br (hydrogen bromide) 364.7; formed C-Br in NCc1ccc(Br)s1 348.7, C-H in C=O (formaldehyde) 368.5; ΔH 802.5 - 717.2 = 85.3 kJ/mol

C1CCCC1 (cyclopentane) + OO (hydrogen peroxide) -> O (water) + OC1CCCC1 (hydroxycyclopentane); broken H-C in C1CCCC1 (cyclopentane) 402.0, O-O in OO (hydrogen peroxide) 209.5; formed H-O in O (water) 496.4, C-O in OC1CCCC1 (hydroxycyclopentane) 389.0; ΔH 611.5 - 885.4 = -273.9 kJ/mol

COC(=O)C=CC(N)=O + C (methane) -> COC (dimethyl ether) + NC(=O)C=CC=O; broken O-C in COC(=O)C=CC(N)=O 422.4, C-H in C (methane) 438.0; formed O-C in COC (dimethyl ether) 349.5, C-H in NC(=O)C=CC=O 378.8; ΔH 860.4 - 728.3 = 132.1 kJ/mol

CCC(O)C=CC=O + CCl (chloromethane) -> CC(C)C(O)C=CC=O + Cl (hydrogen chloride); broken C-H in CCC(O)C=CC=O 417.4, C-Cl in CCl (chloromethane) 349.7; formed C-C in CC(C)C(O)C=CC=O 373.5, H-Cl in Cl (hydrogen chloride) 431.1; ΔH 767.1 - 804.6 = -37.5 kJ/mol